Geometry (computed, gas phase, Å, at the energy minimum):

25
C8H12BNO2S
C 0.562 1.351 0.988
O -0.678 -3.385 2.103
O -2.413 -4.033 0.681
H 3.394 0.132 -2.900
C 1.446 1.337 -0.225
H 1.574 3.424 -0.734
H 1.063 0.894 1.841
C -1.639 -1.586 0.628
H -1.444 2.250 -0.300
H -0.745 -4.317 2.314
H 0.362 2.394 1.241
C 2.837 0.687 -2.164
C -1.560 1.170 -0.244
C 1.847 2.407 -0.975
C -0.760 -0.673 1.101
B -1.588 -3.033 1.141
C 2.651 2.037 -2.089
H -0.018 -0.988 1.827
N -0.700 0.659 0.799
H -2.597 0.940 -0.007
S 2.042 -0.135 -0.889
H -1.320 0.741 -1.223
H -3.019 -3.729 0.006
H -2.362 -1.282 -0.121
H 3.065 2.736 -2.799

Structure: CN(/C=C/B(O)O)Cc1cccs1

25
C8H12BNO2S
C 0.536 3.378 1.632
H 1.261 3.985 2.147
C -0.722 -0.921 -1.076
H 0.159 -2.543 0.812
C 0.220 -1.564 -1.814
H 3.189 -2.358 -0.446
H -2.119 -0.079 1.754
O 2.357 -1.881 -0.417
C -0.973 1.540 0.941
C -0.045 -1.547 1.201
H -1.695 2.666 -0.745
C -1.707 0.238 0.795
O 2.171 -3.077 -2.397
H 1.590 -3.298 -3.124
B 1.593 -2.198 -1.508
H -0.032 -1.551 -2.871
H -1.520 -0.411 -1.608
H 0.911 -1.048 1.361
H -2.544 0.403 0.115
C -0.179 3.686 0.511
N -0.902 -0.849 0.272
H -0.093 4.626 -0.010
S 0.160 1.811 2.208
H -0.571 -1.638 2.151
C -1.044 2.628 0.116

Structure: CN(/C=C\B(O)O)Cc1cccs1